# Computed bonds broken and formed (isolated molecules, 298.15 K, bond dissociation enthalpies in kcal/mol, machine-learned potential, ±0.6 kcal/mol)

CC(C)C=CCc1ccco1 + Cl → CC(C)C=CCCl + c1ccoc1; broken C-C in CC(C)C=CCc1ccco1 97.6, Cl-H in Cl 103.0; formed C-Cl in CC(C)C=CCCl 70.1, C-H in c1ccoc1 119.9; ΔH 200.6 - 190.0 = 10.6 kcal/mol

CC(=O)C(O)C(=O)OCC1CC1 + O → O=C(O)C(O)C(=O)OCC1CC1 + C; broken C-C in CC(=O)C(O)C(=O)OCC1CC1 86.5, O-H in O 118.6; formed C-O in O=C(O)C(O)C(=O)OCC1CC1 109.5, C-H in C 104.7; ΔH 205.1 - 214.2 = -9.1 kcal/mol

CC(C)c1ccc2cccnc2c1 + ClCl → CCl + CC(Cl)c1ccc2cccnc2c1; broken C-C in CC(C)c1ccc2cccnc2c1 75.7, Cl-Cl in ClCl 57.8; formed C-Cl in CCl 83.6, C-Cl in CC(Cl)c1ccc2cccnc2c1 71.5; ΔH 133.5 - 155.1 = -21.6 kcal/mol